Geometry, computed (gas phase, Å, at the energy minimum)

20
C5H12O2S
C -0.18 0.08 1.09
O 2.24 0.88 -0.30
H -0.69 0.27 2.04
H -0.36 -1.25 -0.59
H 2.15 1.81 -2.06
H 1.30 -1.30 1.85
H -0.17 1.02 0.54
H 2.52 0.07 -2.18
H 1.73 0.41 2.04
C -0.93 -0.99 0.30
C -2.34 -0.58 -0.10
O 2.03 -0.47 0.21
C 1.91 0.82 -1.67
H -2.09 1.76 -0.53
H -2.85 -1.41 -0.57
H -1.00 -1.89 0.91
H -2.93 -0.29 0.77
H 0.85 0.60 -1.81
S -2.43 0.75 -1.33
C 1.25 -0.31 1.38

Structure: COOCCCCS

27
C8H16N2S
H 1.08 2.57 1.82
S -0.35 -3.32 0.43
C 0.32 2.11 -0.93
C -1.40 -2.62 -0.89
H 0.73 0.42 -2.13
C 0.25 -0.58 0.57
C -0.63 -0.31 -0.66
H 2.16 2.71 -0.27
H 2.29 1.30 1.67
H -0.92 1.01 -2.30
H 1.27 -0.80 0.24
C 0.25 0.63 1.52
H 0.03 -1.70 -1.99
N 1.55 1.92 -0.16
H -0.73 1.11 1.47
C -0.13 0.81 -1.57
C 1.34 1.66 1.26
H -1.54 -3.42 -1.62
H 0.36 0.29 2.55
H -0.48 2.56 -0.33
H 0.38 -1.97 2.22
H 0.54 2.81 -1.73
N -0.85 -1.46 -1.53
H -1.27 -1.56 1.76
H -2.37 -2.37 -0.46
C -0.27 -1.78 1.37
H -1.62 -0.03 -0.28

Structure: C1C[C@H]2CSCN[C@@H]2CCN1

27
C9H13NO4
C 1.15 2.15 -1.13
C 0.61 -3.21 0.64
H 1.18 0.26 -1.89
C -0.55 -2.43 0.33
H -1.38 1.55 -1.27
H 2.70 3.35 -1.93
O 0.52 3.00 -0.52
H 2.94 1.62 -2.24
H -1.52 -2.78 0.02
C -2.82 -0.34 1.68
C -0.96 0.15 0.28
H -0.40 1.94 0.76
H -2.66 0.54 2.30
H 0.71 -4.28 0.62
C -0.77 0.65 -1.16
H 3.19 2.29 -0.62
O -0.53 1.09 1.21
C 2.59 2.35 -1.52
H 2.60 -2.42 1.29
H -2.32 -1.20 2.13
H -3.88 -0.54 1.58
N 0.59 0.97 -1.49
O 1.10 -1.04 0.90
C -0.20 -1.13 0.52
C 1.58 -2.32 0.98
O -2.34 -0.10 0.36
H -1.14 -0.12 -1.84

Structure: CO[C@](O)(CNC(C)=O)c1ccco1

31
C14H12N2O2S
H -1.38 3.86 0.83
H 1.77 0.96 1.03
C 0.27 2.51 0.97
H -5.18 1.45 -0.69
C 2.49 -0.93 -0.60
H 0.97 3.27 1.32
C -3.70 -0.13 -0.65
C 1.54 -2.99 0.41
C -2.40 -0.46 -0.38
H -4.39 -0.88 -1.01
C 4.34 -0.03 -1.29
O 0.21 -1.10 0.20
H 1.21 -3.32 -0.58
H -0.14 -3.13 1.33
C -0.13 0.22 0.38
H -3.62 3.19 0.10
O 0.73 -3.52 1.44
C 0.74 1.19 0.81
H -2.05 -1.47 -0.53
C -1.49 0.52 0.08
H 1.87 -1.13 1.43
C -1.93 1.86 0.25
N 3.69 -0.40 -0.21
C -3.29 2.17 -0.04
C -1.03 2.85 0.71
H 2.55 -3.36 0.59
N 2.19 -0.99 -1.88
H 5.31 0.43 -1.27
C -4.15 1.20 -0.48
S 3.45 -0.35 -2.71
C 1.55 -1.48 0.44

Structure: OC[C@H](Oc1cccc2ccccc12)c1ncsn1

22
C8H9NO3S
H 0.49 2.13 2.17
H 1.35 -0.52 0.65
C 0.08 0.80 -0.43
C -0.39 -1.54 -0.17
H 1.04 3.74 1.61
H 1.95 -2.56 0.35
H 1.45 -4.10 0.92
H -2.20 -2.23 -1.06
C -0.08 -2.91 0.33
H -1.32 1.95 -1.58
C 0.44 -0.44 0.07
H -2.81 -0.00 -1.99
N 1.21 -3.15 0.68
H -0.60 3.17 1.19
O -0.95 -3.76 0.43
C 0.43 2.87 1.38
C -1.91 -0.12 -1.41
C -1.08 0.98 -1.18
O 2.42 1.69 0.21
O 0.93 3.15 -1.15
C -1.57 -1.36 -0.90
S 1.12 2.19 -0.10

Structure: CS(=O)(=O)c1cccc(C(N)=O)c1

37
C18H14N4O
C 1.55 -1.27 5.63
C 2.06 -1.40 4.35
O 0.30 -0.92 -3.73
H 3.97 -2.17 5.03
C 3.42 -1.90 4.13
N -1.56 0.28 0.43
C 0.65 -0.69 -0.94
C -2.40 1.47 -5.88
H -1.48 -0.44 -5.50
H -2.36 0.77 -1.39
H 1.49 -1.09 -1.49
H 1.42 -1.18 1.02
H -3.16 3.48 -5.98
C -1.18 0.91 -3.88
C -1.67 0.56 -5.13
C -0.41 -0.11 -1.64
N 1.33 -1.06 3.27
H 3.45 -1.77 2.04
C -0.52 -0.24 1.09
C -1.49 0.35 -0.90
C 3.98 -2.04 2.93
H -0.22 -0.66 6.72
H -2.24 4.13 -3.78
C 0.25 -0.79 5.75
C -0.38 -0.10 -3.13
C 0.10 -0.61 3.50
H -0.98 2.49 -2.43
C -1.38 2.20 -3.39
H 4.99 -2.41 2.83
C -2.09 3.13 -4.15
N -0.49 -0.45 4.70
H 2.13 -1.54 6.50
H -1.60 0.13 2.74
C 0.62 -0.75 0.44
N -0.70 -0.23 2.46
H -2.80 1.19 -6.84
C -2.61 2.76 -5.39

Structure: C=Cc1ccnc(Nc2ccc(C(=O)c3ccccc3)cn2)n1